Computed dissociation curves (gas phase, molecules kept rigid in the shapes that they have in contact, zero with the same shapes far apart, ±0.1 kcal/mol):

C/C(CCl)=N/O and pyridine, c1ccncc1, H···N

distance (Å)	energy (kcal/mol)
1.42	-2.8
1.62	-9.4
1.82	-10.8
2.02	-10.1
2.22	-8.6
2.52	-6.4
2.82	-4.5
3.32	-2.6
3.82	-1.5
4.82	-0.6
5.82	-0.3
7.82	-0.1

C=CC[C@@H](O)S and benzonitrile, N#Cc1ccccc1, H···N

distance (Å)	energy (kcal/mol)
1.56	-2.4
1.76	-6.0
1.96	-6.7
2.16	-6.3
2.36	-5.5
2.66	-4.2
2.96	-3.1
3.46	-1.9
3.96	-1.2
4.96	-0.6
5.96	-0.3
7.96	-0.1

CC(C)C=N and acetamide, CC(N)=O, N···H

distance (Å)	energy (kcal/mol)
1.65	-4.0
1.85	-7.9
2.05	-8.7
2.25	-8.3
2.45	-7.2
2.75	-5.5
3.05	-4.1
3.55	-2.4
4.05	-1.3
5.05	-0.4
6.05	-0.1
8.05	0.0

C#CC1=CC1 and hydrogen fluoride, F, C···H

distance (Å)	energy (kcal/mol)
1.81	-1.9
2.01	-4.3
2.21	-4.8
2.41	-4.5
2.61	-3.9
2.91	-3.0
3.21	-2.2
3.71	-1.3
4.21	-0.8
5.21	-0.3
6.21	-0.1
8.21	0.0

C#CNC(=O)O and formaldehyde, C=O, H···O

distance (Å)	energy (kcal/mol)
1.35	-2.3
1.55	-9.7
1.75	-11.3
1.95	-10.5
2.15	-9.0
2.45	-6.6
2.75	-4.8
3.25	-2.9
3.75	-1.8
4.75	-0.8
5.75	-0.4
7.75	-0.2

hydrogen peroxide, OO and isobutane, CC(C)C, H···C

distance (Å)	energy (kcal/mol)
2.09	-0.5
2.29	-2.1
2.49	-2.4
2.69	-2.2
2.89	-1.9
3.19	-1.3
3.49	-0.9
3.99	-0.5
4.49	-0.3
5.49	-0.1
6.49	0.0
8.49	0.0